# Isomers of C16H16OS (calculated, isolated molecules, 298.15 K, ±3 kJ/mol)

isomer: ΔH relative to the lowest isomer listed (kJ/mol)
C=C[C@@H](Cc1ccccc1)O/C=C\c1cccs1: 6
C=C[C@@H](O/C=C\c1cccs1)c1ccc(C)cc1: 0